Calculated positions (Å), relaxed molecules. Atoms in the order of the SMILES, hydrogens last

## N#CCCN(C=O)CF

atom x y z
N1 0.186 -2.850 0.928
C2 -0.103 -1.789 1.288
C3 -0.420 -0.415 1.674
C4 0.336 0.581 0.794
N5 -0.008 0.426 -0.608
C6 -1.173 0.982 -1.056
O7 -1.970 1.538 -0.334
C8 0.916 -0.154 -1.510
F9 1.922 0.747 -1.832
H10 -0.156 -0.269 2.720
H11 -1.492 -0.251 1.567
H12 1.411 0.452 0.895
H13 0.072 1.589 1.107
H14 -1.319 0.858 -2.137
H15 1.394 -1.023 -1.065
H16 0.405 -0.424 -2.432

Double bond: C6=O7
Triple bond: N1#C2

Angles: N1–C2–C3 176°, C2–C3–C4 111°, C3–C4–N5 112°, C4–N5–C6 118°, C4–N5–C8 120°, C6–N5–C8 121°, N5–C6–O7 124°, N5–C8–F9 111°

## N#CCC[C@H](CC=O)c1ccc([N+](=O)[O-])cc1

atom x y z
N1 -3.619 -1.559 -0.955
C2 -3.215 -0.794 -0.190
C3 -2.657 0.142 0.789
C4 -1.571 -0.518 1.643
C5 -0.422 -1.100 0.814
C6 0.609 -1.750 1.729
C7 1.610 -2.604 0.997
O8 1.548 -2.857 -0.181
C9 0.204 -0.049 -0.077
C10 0.162 -0.185 -1.464
C11 0.713 0.783 -2.292
C12 1.306 1.893 -1.711
N13 1.891 2.923 -2.577
O14 2.371 3.910 -2.037
O15 1.862 2.733 -3.783
C16 1.365 2.063 -0.336
C17 0.810 1.083 0.474
H18 -3.467 0.507 1.419
H19 -2.251 0.994 0.246
H20 -2.016 -1.317 2.238
H21 -1.191 0.231 2.340
H22 -0.828 -1.878 0.166
H23 0.119 -2.400 2.462
H24 1.160 -1.008 2.313
H25 2.426 -3.017 1.617
H26 -0.298 -1.062 -1.897
H27 0.692 0.688 -3.367
H28 1.836 2.942 0.073
H29 0.853 1.209 1.548

Double bonds: C7=O8, N13=O14
Triple bond: N1#C2
Aromatic bonds: C9:C10, C9:C17, C10:C11, C11:C12, C12:C16, C16:C17

Angles: N1–C2–C3 178°, C2–C3–C4 112°, C3–C4–C5 113°, C4–C5–C6 110°, C4–C5–C9 111°, C6–C5–C9 112°, C5–C6–C7 114°, C6–C7–O8 124°, C5–C9–C10 120°, C5–C9–C17 121°, C10–C9–C17 119°, C9–C10–C11 121°, C10–C11–C12 119°, C11–C12–N13 119°, C11–C12–C16 122°, N13–C12–C16 119°, C12–N13–O14 118°, C12–N13–O15 118°, O14–N13–O15 125°, C12–C16–C17 118°, C9–C17–C16 121°

C5 [C@H]: H22, C6, C9 anticlockwise seen from C4

## FC(F)CC[C@H](S)Br

atom x y z
F1 -0.988 1.206 2.274
C2 0.015 1.631 1.455
F3 -0.499 2.638 0.697
C4 0.494 0.506 0.582
C5 -0.630 -0.067 -0.271
C6 -0.180 -1.139 -1.251
S7 0.582 -2.516 -0.380
Br8 1.012 -0.366 -2.611
H9 0.796 2.057 2.084
H10 0.926 -0.256 1.231
H11 1.292 0.891 -0.053
H12 -1.102 0.731 -0.842
H13 -1.392 -0.512 0.372
H14 -1.022 -1.496 -1.831
H15 0.695 -3.309 -1.451

Angles: F1–C2–F3 107°, F1–C2–C4 111°, F3–C2–C4 111°, C2–C4–C5 112°, C4–C5–C6 114°, C5–C6–S7 111°, C5–C6–Br8 110°, S7–C6–Br8 112°

C6 [C@H]: H14, S7, Br8 anticlockwise seen from C5

## CC#C[C@H]1CC[C@@H](Br)C1

atom x y z
C1 0.333 3.577 1.206
C2 0.208 2.332 0.455
C3 0.104 1.297 -0.159
C4 -0.010 0.030 -0.875
C5 1.149 -0.947 -0.542
C6 0.490 -2.322 -0.466
C7 -0.869 -2.032 0.148
Br8 -0.679 -1.740 2.080
C9 -1.316 -0.751 -0.542
H10 -0.638 3.910 1.567
H11 0.985 3.441 2.067
H12 0.753 4.365 0.584
H13 0.000 0.244 -1.944
H14 1.945 -0.898 -1.281
H15 1.572 -0.687 0.427
H16 0.316 -2.717 -1.471
H17 1.067 -3.055 0.093
H18 -1.582 -2.846 0.072
H19 -2.011 -0.166 0.052
H20 -1.817 -1.032 -1.470

Triple bond: C2#C3

Angles: C1–C2–C3 180°, C2–C3–C4 179°, C3–C4–C5 113°, C3–C4–C9 113°, C5–C4–C9 105°, C4–C5–C6 105°, C5–C6–C7 104°, C6–C7–Br8 110°, C6–C7–C9 104°, Br8–C7–C9 110°, C4–C9–C7 106°

C7 [C@@H]: H18, Br8, C9 clockwise seen from C6

## C#C[C@H](C=C)O/C=C\c1ccc(C(F)(F)F)cc1

atom x y z
C1 -1.689 2.864 3.726
C2 -1.161 2.826 2.645
C3 -0.524 2.769 1.327
C4 -1.315 3.446 0.240
C5 -2.444 4.123 0.422
O6 -0.220 1.417 0.946
C7 -1.297 0.593 0.849
C8 -1.243 -0.634 0.315
C9 -0.111 -1.332 -0.287
C10 -0.348 -2.581 -0.878
C11 0.672 -3.302 -1.479
C12 1.962 -2.782 -1.494
C13 3.061 -3.528 -2.185
F14 4.254 -3.300 -1.623
F15 2.860 -4.851 -2.169
F16 3.171 -3.171 -3.475
C17 2.221 -1.549 -0.909
C18 1.198 -0.829 -0.309
H19 -2.144 2.894 4.686
H20 0.459 3.233 1.396
H21 -0.881 3.340 -0.746
H22 -2.946 4.589 -0.414
H23 -2.883 4.233 1.403
H24 -2.225 0.982 1.250
H25 -2.182 -1.171 0.324
H26 -1.350 -2.988 -0.864
H27 0.469 -4.262 -1.927
H28 3.226 -1.152 -0.915
H29 1.412 0.123 0.148

Double bonds: C4=C5, C7=C8
Triple bond: C1#C2
Aromatic bonds: C9:C10, C9:C18, C10:C11, C11:C12, C12:C17, C17:C18

Angles: C1–C2–C3 180°, C2–C3–C4 114°, C2–C3–O6 112°, C4–C3–O6 110°, C3–C4–C5 125°, C3–O6–C7 115°, O6–C7–C8 123°, C7–C8–C9 129°, C8–C9–C10 118°, C8–C9–C18 124°, C10–C9–C18 118°, C9–C10–C11 121°, C10–C11–C12 120°, C11–C12–C13 120°, C11–C12–C17 120°, C13–C12–C17 120°, C12–C13–F14 112°, C12–C13–F15 112°, C12–C13–F16 112°, F14–C13–F15 107°, F14–C13–F16 107°, F15–C13–F16 107°, C12–C17–C18 120°, C9–C18–C17 121°

C3 [C@H]: H20, C4, O6 anticlockwise seen from C2
C7=C8 Z: O6 and C9 on the same side

## CC(=O)[C@@H]1C=C[C@@H](C2CC2)C=C1

atom x y z
C1 0.428 -0.893 3.046
C2 -0.031 -2.131 2.323
O3 -0.332 -3.146 2.909
C4 -0.129 -2.052 0.793
C5 1.115 -1.470 0.187
C6 1.159 -0.273 -0.396
C7 -0.030 0.629 -0.546
C8 -0.131 1.162 -1.960
C9 -0.792 2.489 -2.194
C10 0.699 2.347 -2.357
C11 -1.303 -0.054 -0.140
C12 -1.352 -1.255 0.437
H13 -0.054 -0.007 2.635
H14 0.211 -0.990 4.106
H15 1.502 -0.773 2.903
H16 -0.260 -3.087 0.470
H17 2.014 -2.072 0.248
H18 2.092 0.087 -0.813
H19 0.116 1.506 0.101
H20 -0.285 0.403 -2.716
H21 -1.389 2.617 -3.083
H22 -1.148 3.024 -1.325
H23 1.327 2.788 -1.597
H24 1.105 2.378 -3.356
H25 -2.225 0.469 -0.365
H26 -2.308 -1.697 0.691

Double bonds: C2=O3, C5=C6, C11=C12

Angles: C1–C2–O3 122°, C1–C2–C4 117°, O3–C2–C4 121°, C2–C4–C5 112°, C2–C4–C12 108°, C5–C4–C12 112°, C4–C5–C6 124°, C5–C6–C7 124°, C6–C7–C8 111°, C6–C7–C11 112°, C8–C7–C11 111°, C7–C8–C9 119°, C7–C8–C10 119°, C9–C8–C10 60°, C8–C9–C10 60°, C8–C10–C9 60°, C7–C11–C12 124°, C4–C12–C11 123°

C7 [C@@H]: H19, C8, C11 clockwise seen from C6

## C=C/C=C(\OC(C)=O)C(=O)c1ccc(C#N)cc1

atom x y z
C1 -3.099 2.612 0.663
C2 -2.482 1.912 -0.298
C3 -1.197 1.278 -0.089
C4 -0.530 0.586 -1.024
O5 -1.017 0.521 -2.314
C6 -1.104 -0.747 -2.823
C7 -1.343 -0.707 -4.296
O8 -0.990 -1.722 -2.137
C9 0.841 0.037 -0.849
O10 1.576 -0.079 -1.810
C11 1.304 -0.337 0.519
C12 2.645 -0.124 0.839
C13 3.131 -0.492 2.083
C14 2.276 -1.102 3.003
C15 2.773 -1.486 4.293
N16 3.173 -1.792 5.337
C17 0.940 -1.346 2.677
C18 0.455 -0.954 1.437
H19 -4.060 3.075 0.492
H20 -2.652 2.734 1.641
H21 -2.938 1.802 -1.273
H22 -0.731 1.387 0.881
H23 -1.684 -1.680 -4.633
H24 -0.402 -0.461 -4.783
H25 -2.065 0.066 -4.547
H26 3.293 0.329 0.104
H27 4.164 -0.317 2.347
H28 0.297 -1.838 3.391
H29 -0.573 -1.153 1.171

Double bonds: C1=C2, C3=C4, C6=O8, C9=O10
Triple bond: C15#N16
Aromatic bonds: C11:C12, C11:C18, C12:C13, C13:C14, C14:C17, C17:C18

Angles: C1–C2–C3 122°, C2–C3–C4 125°, C3–C4–O5 120°, C3–C4–C9 125°, O5–C4–C9 115°, C4–O5–C6 114°, O5–C6–C7 111°, O5–C6–O8 122°, C7–C6–O8 127°, C4–C9–O10 120°, C4–C9–C11 119°, O10–C9–C11 121°, C9–C11–C12 118°, C9–C11–C18 122°, C12–C11–C18 120°, C11–C12–C13 120°, C12–C13–C14 120°, C13–C14–C15 120°, C13–C14–C17 121°, C15–C14–C17 120°, C14–C15–N16 180°, C14–C17–C18 120°, C11–C18–C17 120°

C3=C4 Z: C2 and O5 on the same side

## C=C[C@H](N/C=C\C(F)F)Oc1ccccc1

atom x y z
C1 0.863 2.838 0.262
C2 1.588 1.723 0.256
C3 1.017 0.354 0.031
N4 1.606 -0.215 -1.136
C5 1.372 -1.552 -1.393
C6 1.488 -2.215 -2.551
C7 1.871 -1.656 -3.872
F8 1.774 -0.291 -3.896
F9 1.034 -2.124 -4.839
O10 -0.403 0.376 -0.126
C11 -1.180 0.281 0.994
C12 -0.725 0.516 2.289
C13 -1.610 0.381 3.358
C14 -2.935 0.035 3.147
C15 -3.385 -0.180 1.845
C16 -2.514 -0.063 0.773
H17 -0.207 2.809 0.119
H18 1.331 3.800 0.409
H19 2.662 1.753 0.397
H20 1.251 -0.300 0.878
H21 1.625 0.392 -1.939
H22 1.098 -2.116 -0.511
H23 1.321 -3.281 -2.546
H24 2.885 -1.904 -4.186
H25 0.293 0.826 2.473
H26 -1.250 0.563 4.361
H27 -3.614 -0.063 3.982
H28 -4.416 -0.448 1.664
H29 -2.841 -0.237 -0.242

Double bonds: C1=C2, C5=C6
Aromatic bonds: C11:C12, C11:C16, C12:C13, C13:C14, C14:C15, C15:C16

Angles: C1–C2–C3 124°, C2–C3–N4 109°, C2–C3–O10 112°, N4–C3–O10 109°, C3–N4–C5 118°, N4–C5–C6 129°, C5–C6–C7 127°, C6–C7–F8 112°, C6–C7–F9 110°, F8–C7–F9 107°, C3–O10–C11 118°, O10–C11–C12 124°, O10–C11–C16 116°, C12–C11–C16 120°, C11–C12–C13 119°, C12–C13–C14 121°, C13–C14–C15 119°, C14–C15–C16 120°, C11–C16–C15 120°

C3 [C@H]: H20, N4, O10 anticlockwise seen from C2
C5=C6 Z: N4 and C7 on the same side